Proton affinities, computed (isolated molecules, 298.15 K, machine-learned potential, ±0.019 eV):

**COC1C=CC1**

ion formed,atom,proton affinity (eV)
C[OH+]C1C=CC1,O,8.501

**COOCCC(=O)O**

ion formed,atom,proton affinity (eV)
COOCCC(O)=[OH+],O,8.905

**C=CN(C)CC=O**

ion formed,atom,proton affinity (eV)
C=C[NH+](C)CC=O,N,9.449

**C=COCC(C)C**

ion formed,atom,proton affinity (eV)
C=C[OH+]CC(C)C,O,8.170